**Reaction enthalpies from bond strengths, calculated (gas phase, 298.15 K, bond dissociation enthalpies in kcal/mol, machine-learned potential, ±0.5 kcal/mol)**

NCC(O)Cc1nn[nH]n1 + water, O -> OCc1nn[nH]n1 + ethanolamine, NCCO; broken C-C in NCC(O)Cc1nn[nH]n1 77.9, O-H in water, O 118.6; formed C-O in OCc1nn[nH]n1 84.2, C-H in ethanolamine, NCCO 93.8; ΔH 196.5 - 178.0 = 18.5 kcal/mol

C=CC(O)C(F)(F)F + hydrogen, [H][H] -> fluoroform, FC(F)F + allyl alcohol, C=CCO; broken C-C in C=CC(O)C(F)(F)F 79.2, H-H in hydrogen, [H][H] 104.1; formed C-H in fluoroform, FC(F)F 106.6, C-H in allyl alcohol, C=CCO 79.6; ΔH 183.3 - 186.2 = -2.9 kcal/mol